## Conformers, computed (gas phase, atoms numbered as in the SMILES, hydrogens last, machine-learned potential, ±0.004 eV)

### C#C/C=N/C(=O)C[N+](=O)[O-]

| conformer | shape | relative energy (eV) |
| --- | --- | --- |
| 1 | C3-N4-C5-O6 -55°; N4-C5-C7-N8 -49°; C5-C7-N8-O9 -41° | 0.000 |
| 2 | C3-N4-C5-O6 -39°; N4-C5-C7-N8 -175°; C5-C7-N8-O9 -95° | 0.012 |

### C#C/C=N\C(=O)C[N+](=O)[O-]

| conformer | shape | relative energy (eV) |
| --- | --- | --- |
| 1 | C3-N4-C5-O6 74°; N4-C5-C7-N8 28°; C5-C7-N8-O9 -117° | 0.000 |
| 2 | C3-N4-C5-O6 86°; N4-C5-C7-N8 -178°; C5-C7-N8-O9 88° | 0.011 |
| 3 | C3-N4-C5-O6 -87°; N4-C5-C7-N8 -64°; C5-C7-N8-O9 84° | 0.027 |

### OC#CCOC(F)(F)F

| conformer | shape | relative energy (eV) |
| --- | --- | --- |
| 1 | C3-C4-O5-C6 -90°; C4-O5-C6-F7 56° | 0.000 |
| 2 | C3-C4-O5-C6 90°; C4-O5-C6-F7 -57° | 0.006 |
| 3 | C3-C4-O5-C6 180°; C4-O5-C6-F7 60° | 0.026 |

### CSc1cc2ccc(Br)cc2o1

| conformer | shape | relative energy (eV) |
| --- | --- | --- |
| 1 | C1-S2-C3-C4 127° | 0.000 |
| 2 | C1-S2-C3-C4 -179° | 0.051 |

### O=C(O)Cc1cccc(C(F)(F)F)c1

| conformer | shape | relative energy (eV) |
| --- | --- | --- |
| 1 | O1-C2-O3-H15 2°; O1-C2-C4-C5 -95°; C2-C4-C5-C6 81°; C8-C9-C10-F11 151° | 0.000 |
| 2 | O1-C2-O3-H15 -1°; O1-C2-C4-C5 94°; C2-C4-C5-C6 103°; C8-C9-C10-F11 -83° | 0.008 |
| 3 | O1-C2-O3-H15 -2°; O1-C2-C4-C5 94°; C2-C4-C5-C6 94°; C8-C9-C10-F11 145° | 0.008 |
| 4 | O1-C2-O3-H15 1°; O1-C2-C4-C5 17°; C2-C4-C5-C6 108°; C8-C9-C10-F11 -164° | 0.011 |
| 5 | O1-C2-O3-H15 0°; O1-C2-C4-C5 -8°; C2-C4-C5-C6 -106°; C8-C9-C10-F11 -15° | 0.013 |

### C(=N/c1ncccc1COc1cccnc1)/c1ccncc1

| conformer | shape | relative energy (eV) |
| --- | --- | --- |
| 1 | C1-N2-C3-N4 -88°; C7-C8-C9-O10 123°; C8-C9-O10-C11 -72°; C9-O10-C11-C12 179°; N2-C1-C17-C18 9° | 0.000 |
| 2 | C1-N2-C3-N4 -93°; C7-C8-C9-O10 101°; C8-C9-O10-C11 167°; C9-O10-C11-C12 5°; N2-C1-C17-C18 19° | 0.020 |